## Computed geometry and vibrations of COc1ccc([C@H]2CCC=C[C@H]2SC)cc1, C14H18OS (isolated molecules, Å, at the energy minimum)

34
COc1ccc([C@H]2CCC=C[C@H]2SC)cc1 C14H18OS
C -4.1143 0.3594 -2.9707
O -2.7641 0.6543 -3.2673
C -1.8895 0.6384 -2.2251
C -2.2384 0.3667 -0.9063
C -1.2548 0.3769 0.0847
C 0.0746 0.6475 -0.2135
C 1.1675 0.5809 0.8199
C 0.7221 0.9189 2.2386
C 1.9361 1.0951 3.1426
C 2.9419 0.0008 2.9426
C 2.9170 -0.8443 1.9091
C 1.8845 -0.7845 0.8224
S 0.7847 -2.2232 1.0563
C 0.3523 -2.6302 -0.6476
C 0.3991 0.9296 -1.5449
C -0.5606 0.9268 -2.5413
H -4.5339 1.0865 -2.2731
H -4.6470 0.4140 -3.9138
H -4.2167 -0.6435 -2.5525
H -3.2587 0.1457 -0.6332
H -1.5435 0.1486 1.1008
H 1.9347 1.3107 0.5324
H 0.1007 0.1047 2.6201
H 0.1125 1.8231 2.2351
H 1.6296 1.1224 4.1899
H 2.4130 2.0605 2.9428
H 3.7288 -0.0980 3.6807
H 3.6525 -1.6348 1.8356
H 2.3676 -0.9418 -0.1452
H -0.2122 -3.5594 -0.6049
H 1.2532 -2.7948 -1.2358
H -0.2590 -1.8573 -1.1063
H 1.4272 1.1534 -1.8035
H -0.3072 1.1470 -3.5685

Vibrational wavenumbers, cm⁻¹: 44, 50, 72, 102, 116, 120, 167, 169, 187, 216, 249, 258, 271, 294, 322, 408, 425, 440, 468, 491, 542, 553, 598, 645, 651, 720, 737, 742, 766, 799, 824, 841, 860, 883, 925, 945, 970, 974, 977, 986, 994, 1006, 1032, 1053, 1076, 1083, 1104, 1130, 1165, 1183, 1197, 1205, 1212, 1214, 1247, 1264, 1288, 1307, 1320, 1335, 1338, 1352, 1356, 1377, 1402, 1422, 1455, 1472, 1480, 1484, 1489, 1500, 1506, 1518, 1555, 1628, 1664, 1697, 2993, 3012, 3021, 3035, 3039, 3044, 3065, 3088, 3088, 3132, 3146, 3158, 3158, 3163, 3181, 3197, 3204, 3219
Zero-point energy: 7.864 eV
Entropy at 298.15 K (vibrations below 60 cm^-1 counted as 60): 522.9 J/(mol K)
Rotational constants (GHz): 1.007, 0.270, 0.245